**Deprotonation enthalpies, computed (gas phase, 298.15 K, ±2 kJ/mol)**

CN(CF)C(=O)CC1CC1

| ion formed | atom | deprotonation enthalpy (kJ/mol) |
| --- | --- | --- |
| CN(CF)C(=O)[CH-]C1CC1 | C | 1535 |

CN(CF)C(=O)CCN

| ion formed | atom | deprotonation enthalpy (kJ/mol) |
| --- | --- | --- |
| CN(CF)C(=O)[CH-]CN | C | 1526 |
| CN(CF)C(=O)CC[NH-] | N | 1602 |

CN(CF)C(=O)CCc1ccccc1

| ion formed | atom | deprotonation enthalpy (kJ/mol) |
| --- | --- | --- |
| CN(CF)C(=O)[CH-]Cc1ccccc1 | C | 1521 |

CN(CF)C(=O)CCl

| ion formed | atom | deprotonation enthalpy (kJ/mol) |
| --- | --- | --- |
| CN(CF)C(=O)[CH-]Cl | C | 1506 |

CN(CF)C(=O)CF

| ion formed | atom | deprotonation enthalpy (kJ/mol) |
| --- | --- | --- |
| CN(CF)C(=O)[CH-]F | C | 1536 |

CN(CF)C(=O)CN

| ion formed | atom | deprotonation enthalpy (kJ/mol) |
| --- | --- | --- |
| CN(CF)C(=O)[CH-]N | C | 1535 |
| CN(CF)C(=O)C[NH-] | N | 1596 |